Geometry (calculated, gas phase, Å, at the energy minimum)

47
C17H23FN6
N 1.08 5.70 1.30
C -0.31 -2.96 1.49
C 1.39 2.25 1.29
H -0.52 -0.37 3.79
N 2.24 1.21 -2.00
N 1.36 5.58 0.01
C -1.12 -3.05 -0.91
C 1.81 3.43 -1.22
H -1.03 0.89 1.69
C -1.22 -2.32 0.44
H 2.10 -0.47 -3.09
C 1.29 3.65 1.15
H 1.24 1.77 2.25
H 0.56 -1.69 -3.62
H 0.13 -0.70 0.19
N 1.02 4.62 2.05
N 1.65 1.49 0.26
H -2.31 -0.79 -1.33
C -0.31 -0.81 2.81
H -2.26 -2.45 0.78
H -1.52 -2.54 3.21
C -0.75 0.61 -1.69
H 0.18 -2.77 3.59
H -2.26 -0.33 2.01
H 0.73 -2.84 1.18
H -0.30 1.48 -1.22
C 1.50 4.24 -0.11
C 1.57 0.20 -2.41
H 0.25 -3.60 -2.44
C -1.20 -0.19 1.75
N 0.29 -0.23 -2.19
C -0.51 -2.33 2.86
C -0.94 -0.82 0.38
H -1.10 -1.47 -3.12
H 0.92 6.61 1.70
C -1.70 -0.10 -0.74
C 0.08 -2.73 -1.80
H -0.51 -4.03 1.55
C 1.85 2.07 -0.98
H 2.00 3.83 -2.20
H -2.38 0.65 -0.34
H -2.03 -2.88 -1.49
H -1.11 -4.12 -0.69
H 0.99 -2.61 -1.21
H 0.73 -0.60 2.57
F -1.50 1.09 -2.77
C -0.07 -1.53 -2.75
SMILES: F[C@H]1C[C@H]2CCCC[C@@H]2CCCN1/C=N\c1cc2n[nH]nc2cn1

47
C17H23FN6
H -1.90 0.96 2.55
H -0.93 4.04 0.58
H -1.16 -1.57 -1.27
N 4.56 -5.24 2.20
C -2.29 2.96 1.86
H -1.18 2.26 -2.61
C -2.73 1.52 2.12
H -3.44 -0.20 1.03
C -1.22 3.00 0.78
C -2.50 0.10 -1.50
C -0.73 2.58 -1.67
C -0.16 -0.21 -2.58
H 1.14 2.23 -0.64
H -2.63 2.84 -0.80
C 2.35 -2.09 0.16
H -0.37 0.48 -3.39
C -2.07 0.87 -0.24
C -1.70 2.34 -0.51
C -1.44 -0.85 -2.05
H -3.54 1.50 2.85
H -1.87 -1.43 -2.87
N 3.76 -5.33 1.15
H -4.07 1.33 0.43
C -3.17 0.84 0.83
C 3.37 -4.05 0.98
H -3.38 -0.49 -1.26
N 4.76 -4.06 2.75
H -1.20 0.37 0.19
H -1.93 3.41 2.78
C 2.52 -3.45 0.04
H 2.01 0.43 -0.05
C 3.75 -1.87 2.00
H -3.15 3.54 1.53
F 1.41 2.39 -2.61
C 4.00 -3.26 1.97
H 5.02 -6.05 2.57
H -0.32 2.49 1.15
C 1.43 -0.18 -0.74
N 0.61 0.50 -1.57
H 2.01 -4.00 -0.74
H 4.21 -1.24 2.75
N 1.49 -1.47 -0.76
H 0.49 -1.00 -2.97
H -2.81 0.80 -2.28
H -0.55 3.65 -1.76
N 2.95 -1.32 1.13
C 0.63 1.92 -1.54
SMILES: F[C@H]1C[C@@H]2CCCC[C@H]2CCCN1/C=N/c1cc2n[nH]nc2cn1

33
C15H13F3N2
H -0.60 0.45 3.21
H -0.81 0.14 -1.31
H -0.12 2.69 4.02
H 0.50 4.51 2.44
C 0.30 3.51 2.09
C 0.83 4.27 -0.23
H 1.52 -0.33 -1.97
C -1.83 -2.90 -1.44
F 2.17 4.35 -0.28
H -1.19 -1.41 2.40
H 0.22 1.75 -0.81
F 0.38 5.48 0.13
C 0.71 -3.45 -2.49
C 0.12 1.93 0.25
C -0.05 2.49 2.96
C -0.32 1.21 2.50
C -0.43 -1.47 1.61
N -1.63 -4.04 -2.12
C 0.48 -2.29 -1.77
H -2.83 -2.73 -1.06
H 1.66 -3.72 -2.93
F 0.40 4.04 -1.48
C 0.38 3.21 0.73
H -0.32 -5.21 -3.16
C -0.78 -2.02 -1.26
C -0.26 0.90 1.13
H 0.56 -1.47 2.08
H 1.80 -1.16 -0.42
C 1.09 -1.01 -1.24
C -0.37 -0.66 -0.72
C -0.41 -4.28 -2.62
N -0.58 -0.37 0.67
H -0.57 -2.41 1.09
SMILES: CN(c1cccc(C(F)(F)F)c1)[C@H]1Cc2ccncc21

16
C5H7F3Si
F -1.30 2.93 1.00
C -0.34 -0.84 -0.78
H 1.08 0.92 -1.04
H -0.57 1.23 -1.64
C -0.82 -0.50 0.62
H -1.26 -1.10 1.41
C 0.02 0.69 -0.90
C -0.48 0.79 0.52
Si 1.13 -1.99 -0.88
H -1.13 -1.16 -1.46
H 0.75 -3.35 -0.43
H 2.20 -1.47 0.00
H 1.63 -2.06 -2.27
C -0.54 1.92 1.47
F 0.68 2.44 1.70
F -1.05 1.55 2.65
SMILES: FC(F)(F)C1=C[C@H]([SiH3])C1

36
C14H17N5
C -0.02 0.85 0.51
N 0.50 0.68 1.88
C -0.41 -3.67 -1.11
N -1.14 3.93 0.40
H -0.15 0.25 2.53
N -1.90 -2.72 0.52
C 1.05 -4.63 -2.77
C -0.90 4.16 1.82
C 0.68 2.21 0.44
H -0.23 3.11 -1.29
C 1.31 -2.31 -2.16
H 1.80 -1.36 -2.30
H -2.05 -4.65 -0.07
H -1.11 0.93 0.48
C 1.70 -3.39 -2.91
H -1.77 4.65 2.25
H -0.06 4.86 1.90
C 0.00 -4.77 -1.89
H 2.51 -3.29 -3.62
C 0.64 2.16 1.99
H 1.37 -5.47 -3.37
H -0.43 3.07 3.64
H 1.70 2.06 0.10
N -1.23 -1.53 0.44
H 0.77 4.19 -0.33
C -0.58 2.87 2.58
N 0.36 -0.14 -0.46
C -1.50 -3.72 -0.20
C 0.26 -2.44 -1.24
H -1.45 2.22 2.50
C -0.23 -1.38 -0.39
H 1.36 -0.17 -0.61
H 1.55 2.47 2.50
H -0.51 -5.72 -1.78
C 0.04 3.39 -0.26
H -1.92 3.30 0.29
SMILES: c1ccc2c(N[C@H]3N[C@@H]4CCNC[C@H]34)nncc2c1

36
C14H17N5
H -4.29 -0.63 -3.14
H -2.76 0.21 -3.03
C -1.86 -1.53 -0.42
H -0.96 -1.79 1.67
C 4.19 1.96 1.71
H -4.15 0.96 -1.17
N -2.68 -1.83 -2.65
C -3.73 -0.04 -1.12
H 4.71 2.50 2.49
N 0.49 0.23 2.61
N 0.25 -0.60 0.49
H 0.41 -0.39 -0.48
H -0.69 -1.31 -2.23
H 5.68 2.29 0.22
C 2.33 1.44 3.28
C -1.07 -1.10 0.84
C -3.39 -0.54 -2.54
H -4.46 -0.70 -0.63
H -1.83 0.78 1.46
H -2.65 -2.19 -0.06
C 2.83 0.53 -0.28
C -2.40 -0.11 -0.41
H -3.31 -2.57 -2.41
C 2.94 1.37 2.00
H 4.49 1.02 -1.53
N -2.15 -0.09 1.05
C 4.05 1.12 -0.55
H -1.12 -2.99 -1.89
C 0.99 0.11 1.40
C 2.26 0.66 1.00
C -1.47 -1.96 -1.81
N 1.19 0.89 3.58
H -1.70 0.55 -0.94
H 2.33 -0.04 -1.05
C 4.73 1.84 0.45
H 2.83 1.96 4.09
SMILES: c1ccc2c(N[C@H]3N[C@@H]4CCNC[C@@H]34)nncc2c1